Torsional profiles, calculated (isolated molecules, the rest relaxed at each angle, atoms numbered as in the SMILES, hydrogens last, machine-learned potential, ±0.1 kcal/mol):

**C#CC[C@@H](C)Cl**

{"c2_c3_c4_c5_angle_degrees": 0, "relative_energy_kcal_per_mol": 5.1}
{"c2_c3_c4_c5_angle_degrees": 60, "relative_energy_kcal_per_mol": 0.0}
{"c2_c3_c4_c5_angle_degrees": 120, "relative_energy_kcal_per_mol": 4.2}
{"c2_c3_c4_c5_angle_degrees": 180, "relative_energy_kcal_per_mol": 1.1}
{"c2_c3_c4_c5_angle_degrees": 240, "relative_energy_kcal_per_mol": 7.1}
{"c2_c3_c4_c5_angle_degrees": 300, "relative_energy_kcal_per_mol": 1.0}

**NC[C@@H]1C=CC2=CC=C[C@@H]21**

{"n1_c2_c3_c4_angle_degrees": 0, "relative_energy_kcal_per_mol": 6.9}
{"n1_c2_c3_c4_angle_degrees": 60, "relative_energy_kcal_per_mol": 1.3}
{"n1_c2_c3_c4_angle_degrees": 120, "relative_energy_kcal_per_mol": 7.3}
{"n1_c2_c3_c4_angle_degrees": 180, "relative_energy_kcal_per_mol": 0.0}
{"n1_c2_c3_c4_angle_degrees": 240, "relative_energy_kcal_per_mol": 3.8}
{"n1_c2_c3_c4_angle_degrees": 300, "relative_energy_kcal_per_mol": 0.4}

**CCCN=C=S**

{"c2_c3_n4_c5_angle_degrees": 0, "relative_energy_kcal_per_mol": 0.0}
{"c2_c3_n4_c5_angle_degrees": 60, "relative_energy_kcal_per_mol": 0.0}
{"c2_c3_n4_c5_angle_degrees": 120, "relative_energy_kcal_per_mol": 0.4}
{"c2_c3_n4_c5_angle_degrees": 180, "relative_energy_kcal_per_mol": 0.6}
{"c2_c3_n4_c5_angle_degrees": 240, "relative_energy_kcal_per_mol": 0.4}
{"c2_c3_n4_c5_angle_degrees": 300, "relative_energy_kcal_per_mol": 0.0}

**C=Cc1cccs1**

{"c1_c2_c3_c4_angle_degrees": 0, "relative_energy_kcal_per_mol": 1.1}
{"c1_c2_c3_c4_angle_degrees": 60, "relative_energy_kcal_per_mol": 2.9}
{"c1_c2_c3_c4_angle_degrees": 120, "relative_energy_kcal_per_mol": 3.0}
{"c1_c2_c3_c4_angle_degrees": 180, "relative_energy_kcal_per_mol": 0.0}
{"c1_c2_c3_c4_angle_degrees": 240, "relative_energy_kcal_per_mol": 3.0}
{"c1_c2_c3_c4_angle_degrees": 300, "relative_energy_kcal_per_mol": 2.9}